# Bond dissociation enthalpy by substituent (computed, gas phase, 298.15 K, ±2 kJ/mol)

| substituent | molecule | product | bond dissociation enthalpy (kJ/mol) |
| --- | --- | --- | --- |
| tert-butyl | CSCOC(=O)CC(C)(C)C | CSC[O] + CC(C)(C)C[C]=O | 407.9 |
| chloro | CSCOC(=O)CCl | CSC[O] + O=[C]CCl | 399.6 |
| aminomethyl | CSCOC(=O)CCN | CSC[O] + NCC[C]=O | 406.7 |
| cyano | CSCOC(=O)CC#N | CSC[O] + N#CC[C]=O | 412.4 |
| ethyl | CCCC(=O)OCSC | CCC[C]=O + CSC[O] | 406.9 |
| formyl | CSCOC(=O)CC=O | CSC[O] + O=[C]CC=O | 409.3 |
| dimethylamino | CSCOC(=O)CN(C)C | CSC[O] + CN(C)C[C]=O | 397.4 |
| amino | CSCOC(=O)CN | CSC[O] + NC[C]=O | 403.9 |